Computed vibrations of CC(=O)N[C@H]1C[C@H]([N+](=O)[O-])Cc2ccc(NO)cc21, C12H15N3O4 (isolated molecules, harmonic)

Frequencies (harmonic, cm-1): 24, 34, 39, 52, 68, 75, 90, 124, 145, 151, 196, 202, 242, 264, 312, 331, 361, 371, 375, 406, 420, 470, 486, 531, 554, 560, 606, 628, 652, 670, 710, 727, 748, 783, 800, 826, 867, 892, 901, 934, 953, 966, 977, 983, 1009, 1022, 1050, 1060, 1081, 1127, 1143, 1153, 1180, 1194, 1219, 1249, 1256, 1278, 1286, 1306, 1329, 1342, 1362, 1371, 1390, 1393, 1395, 1408, 1419, 1449, 1480, 1489, 1492, 1506, 1508, 1527, 1542, 1610, 1635, 1669, 1744, 3044, 3058, 3059, 3068, 3089, 3116, 3128, 3142, 3151, 3170, 3186, 3206, 3522, 3648, 3823
Zero-point energy: 715.3 kJ/mol
Entropy at 298.15 K (vibrations below 60 cm^-1 counted as 60): 578.6 J/(mol K)
Rotational constants (GHz): 0.474, 0.263, 0.183